## Reaction energies (calculated, isolated molecules, 298.15 K, from a machine-learned potential, ±0.6 kcal/mol)

reaction: type, heat of reaction (kcal/mol)
- CCC1NC(=O)NC1=O + ClCl → O=C1NC(=O)C(CCCl)N1 + Cl: chlorination of a saturated carbon, -28.2
- CCC1NC(=O)NC1=O + C → CC + CC1NC(=O)NC1=O: exchange of groups with methane, 3.1
- CCC1NC(=O)NC1=O + ClCl → CCC1(Cl)NC(=O)NC1=O + Cl: chlorination of a saturated carbon, -29.6
- CC(=O)C1CCCS1 + CN → CN=C(C)C1CCCS1 + O: imine formation with methylamine, -0.3
- CC(=O)C1CCCS1 + C → CC + O=CC1CCCS1: exchange of groups with methane, 9.9
- CC(=O)C1CCCS1 + [H][H] → CC(O)C1CCCS1: hydrogenation of the C=O bond, -15.5
- CC(=O)C1CCCS1 + O → CC(O)(O)C1CCCS1: hydration of the carbonyl group, -7.2
- O=[N+]([O-])CCO + ClCl → O=[N+]([O-])CC(O)Cl + Cl: chlorination of a saturated carbon, -31.0
- O=[N+]([O-])CCO + C → CCO + C[N+](=O)[O-]: exchange of groups with methane, 5.4
- O=[N+]([O-])CCO + ClCl → O=[N+]([O-])C(Cl)CO + Cl: chlorination of a saturated carbon, -24.2
- O=[N+]([O-])CCO + C → CC[N+](=O)[O-] + CO: exchange of groups with methane, 6.3
- OCn1nnc(O)n1 + ClCl → Oc1nnn(C(O)Cl)n1 + Cl: chlorination of a saturated carbon, -28.5
- OCn1nnc(O)n1 → O=Cn1nnc(O)n1 + [H][H]: loss of hydrogen from the alcohol, 18.1
- C#CC=C(C)CC + C → C#CC=C(C)C + CC: exchange of groups with methane, 2.1
- C#CC=C(C)CC + Br → C#CCC(C)(Br)CC: addition of hydrogen bromide to the C=C bond, -14.7
- C#CC=C(C)CC + Cl → C#CCC(C)(Cl)CC: addition of hydrogen chloride to the C=C bond, -13.2
- C#CC=C(C)CC + O → C#CC(O)C(C)CC: addition of water to the C=C bond, -2.5
- CC(CN)C1CC1 + ClCl → CC(Cl)(CN)C1CC1 + Cl: chlorination of a saturated carbon, -33.5
- CC(CN)C1CC1 + [H][H] → CC(C)C(C)CN: opening of the three-membered ring with hydrogen, -35.2
- CC(CN)C1CC1 + C → CCC1CC1 + CCN: exchange of groups with methane, 4.8
- CC(CN)C1CC1 + ClCl → NCC(CCl)C1CC1 + Cl: chlorination of a saturated carbon, -29.1
- ON1CCOC(Cl)C1 + ClCl → ON1CC(Cl)OCC1Cl + Cl: chlorination of a saturated carbon, -31.8
- ON1CCOC(Cl)C1 + O → OC1CN(O)CCO1 + Cl: exchange of chlorine for hydroxyl, 0.2
- ON1CCOC(Cl)C1 + ClCl → ON1CC(Cl)OC(Cl)C1 + Cl: chlorination of a saturated carbon, -29.0
- ON1CCOC(Cl)C1 → ON1C=COCC1 + Cl: loss of hydrogen chloride, 15.0
- CCC(C)CCC1CC1 + [H][H] → CCC(C)CCC(C)C: opening of the three-membered ring with hydrogen, -37.4
- CCC(C)CCC1CC1 + [H][H] → CCCCCC(C)CC: opening of the three-membered ring with hydrogen, -36.1
- CCC(C)CCC1CC1 + ClCl → CCC(C)CCC1CC1Cl + Cl: chlorination of a saturated carbon, -28.7
- CCC(C)CCC1CC1 + C → CCC + CCCCC1CC1: exchange of groups with methane, 3.3
- CCCNC(=O)CBr + ClCl → CCCNC(=O)C(Cl)Br + Cl: chlorination of a saturated carbon, -23.8
- CCCNC(=O)CBr + C → CCBr + CCCNC=O: exchange of groups with methane, 7.2
- CCCNC(=O)CBr + N → CCCNC(=O)CN + Br: exchange of bromine for amino, 2.6
- CCCNC(=O)CBr + O → CCCN + O=C(O)CBr: hydrolysis of the C(=O)-N bond, 11.0
- FC(F)COCOCS + C → CCOCOCS + FCF: exchange of groups with methane, 6.0
- FC(F)COCOCS + ClCl → FC(F)C(Cl)OCOCS + Cl: chlorination of a saturated carbon, -27.9
- FC(F)COCOCS + C → CC(F)F + COCOCS: exchange of groups with methane, 1.6
- FC(F)COCOCS + ClCl → FC(F)(Cl)COCOCS + Cl: chlorination of a saturated carbon, -28.9
- C#CCC(C)(C)C#C + ClCl → C#CC(Cl)C(C)(C)C#C + Cl: chlorination of a saturated carbon, -25.3
- C#CCC(C)(C)C#C + ClCl → C#CCC(C)(C#C)CCl + Cl: chlorination of a saturated carbon, -27.6
- C#CCC(C)(C)C#C + [H][H] → C#CC(C)(C)CC=C: hydrogenation of the C#C bond to C=C, -40.0
- C#CCC(C)(C)C#C + C → C#CC + C#CCC(C)C: exchange of groups with methane, 3.5
- C1CCCOCCC1 + ClCl → ClC1CCCOCCC1 + Cl: chlorination of a saturated carbon, -32.8
- C1CCCOCCC1 + ClCl → ClC1CCCCCCO1 + Cl: chlorination of a saturated carbon, -36.7